Heats of reaction, computed (isolated molecules, 298.15 K, ±0.03 eV):

reaction,heat of reaction (eV),ΔG (eV)
COc1ccncc1C#N + chlorine (ClCl) = COc1cc(Cl)ncc1C#N + hydrogen chloride (Cl),-1.310,-1.288
COc1ccncc1C#N + nitric acid (O[N+](=O)[O-]) = COc1c(C#N)cncc1[N+](=O)[O-] + water (O),-0.809,-0.752
CCc1cccc(C(N)=O)c1 + chlorine (ClCl) = NC(=O)c1cccc(CCCl)c1 + hydrogen chloride (Cl),-1.245,-1.207
CCc1cccc(C(N)=O)c1 + water (O) = CCc1cccc(C(=O)O)c1 + ammonia (N),-0.008,-0.002
C=CN1CC1 + hydrogen chloride (Cl) = ClCCN1CC1,-0.622,-0.164
C=CN1CC1 + water (O) = OCCN1CC1,-0.435,0.063
O=[N+]([O-])C1CCN(CO)C1 + 3 hydrogen ([H][H]) = NC1CCN(CO)C1 + 2 water (O),-4.480,-4.342
O=[N+]([O-])C1CCN(CO)C1 = O=CN1CCC([N+](=O)[O-])C1 + hydrogen ([H][H]),0.123,-0.259
[N-]=[N+]=Cc1ncccc1C(=O)O + methane (C) = diazomethane (C=[N+]=[N-]) + Cc1ncccc1C(=O)O,0.451,0.373
[N-]=[N+]=Cc1ncccc1C(=O)O + nitric acid (O[N+](=O)[O-]) = [N-]=[N+]=Cc1ncc([N+](=O)[O-])cc1C(=O)O + water (O),-1.239,-1.180